## Enthalpies of homolysis, computed (gas phase, 298.15 K, some bonds left out, machine-learned potential, ±0.02 eV)

### CS(=O)C(=O)CC(=O)S(C)(=O)=O

bond: radicals formed | enthalpy of homolysis (eV)
C-S: C[S]=O + CS(=O)(=O)C(=O)C[C]=O | 2.130
C-S: methyl radical ([CH3]) + CS(=O)(=O)C(=O)CC(=O)[S]=O | 2.449
C-S: CS(=O)C(=O)C[C]=O + C[S](=O)=O | 2.662
C-S: CS(=O)C(=O)CC(=O)[S](=O)=O + methyl radical ([CH3]) | 3.066
C-H: CS(=O)C(=O)[CH]C(=O)S(C)(=O)=O + hydrogen atom ([H]) | 4.197
C-H: [CH2]S(=O)C(=O)CC(=O)S(C)(=O)=O + hydrogen atom ([H]) | 4.446
C-H: [CH2]S(=O)(=O)C(=O)CC(=O)S(C)=O + hydrogen atom ([H]) | 4.565

### CS(=O)C(=O)CC(=O)[Si](C)(C)C

C-S: C[S]=O + C[Si](C)(C)C(=O)C[C]=O | 2.113
C-S: methyl radical ([CH3]) + C[Si](C)(C)C(=O)CC(=O)[S]=O | 2.414
C-C: [CH2]C(=O)S(C)=O + C[Si](C)(C)[C]=O | 3.091
C-Si: CS(=O)C(=O)C[C]=O + C[Si](C)C | 3.542
C-Si: C[Si](C)C(=O)CC(=O)S(C)=O + methyl radical ([CH3]) | 3.910
C-H: CS(=O)C(=O)[CH]C(=O)[Si](C)(C)C + hydrogen atom ([H]) | 4.121
C-H: [CH2]S(=O)C(=O)CC(=O)[Si](C)(C)C + hydrogen atom ([H]) | 4.387
C-H: [CH2][Si](C)(C)C(=O)CC(=O)S(C)=O + hydrogen atom ([H]) | 4.417

### CS(=O)C(=O)CC=O

C-S: C[S]=O + O=[C]CC=O | 2.027
C-S: methyl radical ([CH3]) + O=CCC(=O)[S]=O | 2.350
C-C: [CH2]C(=O)S(C)=O + formyl radical ([CH]=O) | 3.310
C-H: CS(=O)C(=O)C[C]=O + hydrogen atom ([H]) | 3.931
C-H: CS(=O)C(=O)[CH]C=O + hydrogen atom ([H]) | 3.997
C-H: [CH2]S(=O)C(=O)CC=O + hydrogen atom ([H]) | 4.387

### CSC(=O)CC(N)=O

C-S: C[S] + NC(=O)C[C]=O | 3.317
C-S: methyl radical ([CH3]) + NC(=O)CC(=O)[S] | 3.405
C-C: CS[C]=O + [CH2]C(N)=O | 3.481
C-C: [CH2]C(=O)SC + N[C]=O | 3.596
C-H: CSC(=O)[CH]C(N)=O + hydrogen atom ([H]) | 3.976
C-H: [CH2]SC(=O)CC(N)=O + hydrogen atom ([H]) | 4.162
C-N: CSC(=O)C[C]=O + amino radical ([NH2]) | 4.417
N-H: CSC(=O)CC([NH])=O + hydrogen atom ([H]) | 4.974

### C[Si](C)(C)C(=O)CC(=O)Br

C-Br: C[Si](C)(C)C(=O)C[C]=O + bromine atom ([Br]) | 2.963
C-C: C[Si](C)(C)[C]=O + [CH2]C(=O)Br | 2.978
C-Si: C[Si](C)C + O=[C]CC(=O)Br | 3.434
C-Si: methyl radical ([CH3]) + C[Si](C)C(=O)CC(=O)Br | 3.917
C-H: C[Si](C)(C)C(=O)[CH]C(=O)Br + hydrogen atom ([H]) | 3.968
C-H: [CH2][Si](C)(C)C(=O)CC(=O)Br + hydrogen atom ([H]) | 4.359

### C[Si](C)(C)C(=O)CC(=O)O

C-C: C[Si](C)(C)[C]=O + [CH2]C(=O)O | 3.035
C-Si: C[Si](C)C + O=[C]CC(=O)O | 3.416
C-C: [CH2]C(=O)[Si](C)(C)C + O=[C]O | 3.681
C-Si: methyl radical ([CH3]) + C[Si](C)C(=O)CC(=O)O | 3.924
C-H: C[Si](C)(C)C(=O)[CH]C(=O)O + hydrogen atom ([H]) | 3.936
C-H: [CH2][Si](C)(C)C(=O)CC(=O)O + hydrogen atom ([H]) | 4.386
C-O: C[Si](C)(C)C(=O)C[C]=O + hydroxyl radical ([OH]) | 4.724
O-H: C[Si](C)(C)C(=O)CC([O])=O + hydrogen atom ([H]) | 4.785

### C[Si](C)(C)C(=O)CC(=O)S(C)(=O)=O

C-S: C[Si](C)(C)C(=O)C[C]=O + C[S](=O)=O | 2.553
C-S: C[Si](C)(C)C(=O)CC(=O)[S](=O)=O + methyl radical ([CH3]) | 2.950
C-C: C[Si](C)(C)[C]=O + [CH2]C(=O)S(C)(=O)=O | 2.961
C-Si: C[Si](C)C + CS(=O)(=O)C(=O)C[C]=O | 3.449
C-Si: methyl radical ([CH3]) + C[Si](C)C(=O)CC(=O)S(C)(=O)=O | 3.937
C-H: C[Si](C)(C)C(=O)[CH]C(=O)S(C)(=O)=O + hydrogen atom ([H]) | 4.170
C-H: [CH2][Si](C)(C)C(=O)CC(=O)S(C)(=O)=O + hydrogen atom ([H]) | 4.366
C-H: [CH2]S(=O)(=O)C(=O)CC(=O)[Si](C)(C)C + hydrogen atom ([H]) | 4.568

### C[Si](C)(C)C(=O)CC(=O)c1ccc(N)cc1

C-C: C[Si](C)(C)[C]=O + [CH2]C(=O)c1ccc(N)cc1 | 3.064
C-C: [CH2]C(=O)[Si](C)(C)C + Nc1ccc([C]=O)cc1 | 3.377
C-Si: C[Si](C)C + Nc1ccc(C(=O)C[C]=O)cc1 | 3.440
C-Si: methyl radical ([CH3]) + C[Si](C)C(=O)CC(=O)c1ccc(N)cc1 | 3.914
C-H: C[Si](C)(C)C(=O)[CH]C(=O)c1ccc(N)cc1 + hydrogen atom ([H]) | 3.964
N-H: C[Si](C)(C)C(=O)CC(=O)c1ccc([NH])cc1 + hydrogen atom ([H]) | 4.017
C-H: [CH2][Si](C)(C)C(=O)CC(=O)c1ccc(N)cc1 + hydrogen atom ([H]) | 4.369
C-C: C[Si](C)(C)C(=O)C[C]=O + Nc1cc[c]cc1 | 4.443
C-N: C[Si](C)(C)C(=O)CC(=O)c1cc[c]cc1 + amino radical ([NH2]) | 4.610
C-H: C[Si](C)(C)C(=O)CC(=O)c1[c]cc(N)cc1 + hydrogen atom ([H]) | 4.885
C-H: C[Si](C)(C)C(=O)CC(=O)c1c[c]c(N)cc1 + hydrogen atom ([H]) | 4.911